**Computed conformers (isolated molecules, atoms numbered as in the SMILES, hydrogens last, machine-learned potential, ±0.1 kcal/mol)**

C/C(=C/c1cccs1)C1CC1:

conformer,shape,ΔE (kcal/mol)
1,C2-C3-C4-C5 -170°; C1-C2-C9-C10 70°,0.00
2,C2-C3-C4-C5 -33°; C1-C2-C9-C10 134°,1.05

C/C(=C\c1cccs1)[C@@H]1CO1:

conformer,shape,ΔE (kcal/mol)
1,C2-C3-C4-C5 28°; C1-C2-C9-C10 -110°,0.00
2,C2-C3-C4-C5 -28°; C1-C2-C9-C10 -108°,0.15
3,C2-C3-C4-C5 -31°; C1-C2-C9-C10 140°,1.51

C/C(=C\c1cccs1)CN:

conformer,shape,ΔE (kcal/mol)
1,C2-C3-C4-C5 26°; C1-C2-C9-N10 61°; C2-C9-N10-H20 -173°,0.00
2,C2-C3-C4-C5 29°; C1-C2-C9-N10 -179°; C2-C9-N10-H20 -60°,0.10
3,C2-C3-C4-C5 -26°; C1-C2-C9-N10 58°; C2-C9-N10-H20 68°,0.10
4,C2-C3-C4-C5 -29°; C1-C2-C9-N10 62°; C2-C9-N10-H20 -63°,0.27
5,C2-C3-C4-C5 -28°; C1-C2-C9-N10 -68°; C2-C9-N10-H20 -52°,0.49

C/C(=C\c1cccs1)S(C)(=O)=O:

conformer,shape,ΔE (kcal/mol)
1,C2-C3-C4-C5 177°; C1-C2-S9-C10 71°,0.00
2,C2-C3-C4-C5 18°; C1-C2-S9-C10 -71°,1.03
3,C2-C3-C4-C5 -13°; C1-C2-S9-C10 -73°,1.15

C/C(=C/c1cccs1)[N+](=O)[O-]:

conformer,shape,ΔE (kcal/mol)
1,C2-C3-C4-C5 13°; C1-C2-N9-O10 84°,0.00
2,C2-C3-C4-C5 -20°; C1-C2-N9-O10 104°,0.01

C/C(=C\c1cccs1)[N+](=O)[O-]:

conformer,shape,ΔE (kcal/mol)
1,C2-C3-C4-C5 25°; C1-C2-N9-O10 174°,0.00
2,C2-C3-C4-C5 -94°; C1-C2-N9-O10 0°,2.68